# Effects of one substituent (computed, gas phase, 298.15 K, from a machine-learned potential, ±0.5 kcal/mol)

## Addition of methanol to the carbonyl group with CO

substituent	molecule	product	reaction enthalpy (kcal/mol)
aminomethyl	NCC(CC=O)CCO	COC(O)CC(CN)CCO	-7.5
cyclobutyl	O=CCC(CCO)C1CCC1	COC(O)CC(CCO)C1CCC1	-10.2
trifluoromethoxy	O=CCC(CCO)OC(F)(F)F	COC(O)CC(CCO)OC(F)(F)F	-11.7
methyl	CC(CC=O)CCO	COC(O)CC(C)CCO	-8.8
dihydroxyboryl	O=CCC(CCO)B(O)O	COC(O)CC(CCO)B(O)O	-8.5
dimethylphosphino	CP(C)C(CC=O)CCO	COC(O)CC(CCO)P(C)C	-8.4
methoxy	COC(CC=O)CCO	COC(O)CC(CCO)OC	-13.1
H	O=CCCCCO	COC(O)CCCCO	-11.3

## Bond dissociation enthalpy

substituent	molecule	product	bond dissociation enthalpy (kcal/mol)
benzyl	FCSCCc1ccccc1	FC[S] + [CH2]Cc1ccccc1	75.2
acetamido	CC(=O)NCSCF	[CH2]NC(C)=O + FC[S]	68.1
methyl	CCSCF	[CH2]C + FC[S]	73.6
chloro	FCSCCl	FC[S] + [CH2]Cl	71.2
isopropyl	CC(C)CSCF	[CH2]C(C)C + FC[S]	74.7
nitro	O=[N+]([O-])CSCF	[CH2][N+](=O)[O-] + FC[S]	71.7
carbamoyl	NC(=O)CSCF	[CH2]C(N)=O + FC[S]	70.8
cyclopropyl	FCSCC1CC1	FC[S] + [CH2]C1CC1	71.8

substituent	molecule	product	bond dissociation enthalpy (kcal/mol)
H	CCCCS	[CH3] + [CH2]CCS	89.3
benzyl	SCCCCCc1ccccc1	[CH2]CCS + [CH2]Cc1ccccc1	89.6
ethyl	CCCCCCS	[CH2]CC + [CH2]CCS	88.8
mercapto	SCCCCS	[CH2]S + [CH2]CCS	83.0
bromo	SCCCCBr	[CH2]CCS + [CH2]Br	90.0
cyano	N#CCCCCS	[CH2]C#N + [CH2]CCS	83.4
dimethylamino	CN(C)CCCCS	[CH2]N(C)C + [CH2]CCS	80.8
methyl	CCCCCS	[CH2]C + [CH2]CCS	88.4